Bonds broken and formed, calculated (gas phase, 298.15 K, bond dissociation enthalpies in kcal/mol, ±0.7 kcal/mol)

Sc1cccc(C=Cc2ccc(Cl)cc2)c1 + CCl → CC=Cc1ccc(Cl)cc1 + Sc1cccc(Cl)c1
Broken: C-C in Sc1cccc(C=Cc2ccc(Cl)cc2)c1 117.0, C-Cl in CCl 83.6
Formed: C-C in CC=Cc1ccc(Cl)cc1 101.6, C-Cl in Sc1cccc(Cl)c1 96.6
ΔH = 200.6 - 198.2 = 2.4 kcal/mol